**Reaction enthalpies from bond strengths (calculated, gas phase, 298.15 K, bond dissociation enthalpies in kcal/mol, machine-learned potential, ±0.6 kcal/mol)**

CSCOc1cccc(Cc2ccccc2)c1 + bromine, BrBr -> CSCOc1cccc(Br)c1 + BrCc1ccccc1; broken C-C in CSCOc1cccc(Cc2ccccc2)c1 90.5, Br-Br in bromine, BrBr 46.0; formed C-Br in CSCOc1cccc(Br)c1 82.0, C-Br in BrCc1ccccc1 58.5; ΔH 136.5 - 140.5 = -4.0 kcal/mol

CSCOc1cccc(Cl)c1 + chloromethane, CCl -> methane, C + CSCOc1ccc(Cl)c(Cl)c1; broken H-C in CSCOc1cccc(Cl)c1 115.4, C-Cl in chloromethane, CCl 83.6; formed H-C in methane, C 104.7, C-Cl in CSCOc1ccc(Cl)c(Cl)c1 97.1; ΔH 199.0 - 201.8 = -2.8 kcal/mol

CSCOc1cccc(OC(C)=O)c1 + hydrogen bromide, Br -> CC(=O)Oc1cccc(OCBr)c1 + methanethiol, CS; broken C-S in CSCOc1cccc(OC(C)=O)c1 71.3, Br-H in hydrogen bromide, Br 87.2; formed C-Br in CC(=O)Oc1cccc(OCBr)c1 68.5, S-H in methanethiol, CS 86.1; ΔH 158.5 - 154.6 = 3.9 kcal/mol